Vibrations (computed, gas phase, harmonic)

**CC(=O)C[C@H](C(=O)NCC#N)C(C)C, C10H16N2O2**

Vibrational wavenumbers, cm⁻¹: 16, 28, 44, 52, 70, 92, 115, 120, 150, 208, 216, 236, 246, 290, 304, 306, 341, 348, 417, 436, 468, 482, 514, 591, 612, 694, 757, 835, 848, 882, 910, 934, 947, 960, 978, 986, 1031, 1074, 1088, 1104, 1155, 1165, 1194, 1212, 1223, 1240, 1269, 1291, 1351, 1366, 1377, 1384, 1401, 1409, 1413, 1426, 1451, 1474, 1486, 1491, 1492, 1504, 1511, 1522, 1555, 1743, 1765, 2301, 3029, 3031, 3039, 3042, 3047, 3053, 3054, 3088, 3102, 3108, 3116, 3119, 3122, 3122, 3165, 3628
Zero-point energy: 663 kJ/mol
Entropy at 298.15 K (vibrations below 60 cm^-1 counted as 60): 544.6 J/(mol K)
Rotational constants (GHz): 0.774, 0.470, 0.333

**C#CC[C@H]1C=C([N+](=O)[O-])C1, C7H7NO2**

Vibrational wavenumbers, cm⁻¹: 52, 63, 101, 143, 186, 297, 320, 344, 382, 478, 519, 554, 652, 659, 725, 800, 831, 866, 901, 937, 952, 1007, 1010, 1080, 1136, 1184, 1204, 1204, 1245, 1293, 1334, 1372, 1405, 1481, 1487, 1583, 1664, 2178, 3040, 3077, 3080, 3092, 3141, 3247, 3463
Zero-point energy: 334 kJ/mol
Entropy at 298.15 K (vibrations below 60 cm^-1 counted as 60): 406.5 J/(mol K)
Rotational constants (GHz): 3.721, 0.649, 0.576

**CS(=O)(=O)CO[SiH2]CF, C3H9FO3SSi**

Vibrational wavenumbers, cm⁻¹: 42, 53, 79, 114, 177, 186, 196, 229, 284, 313, 340, 392, 453, 522, 573, 651, 697, 753, 772, 798, 837, 930, 952, 960, 980, 1006, 1022, 1164, 1202, 1252, 1274, 1332, 1342, 1361, 1380, 1459, 1468, 1477, 1478, 2258, 2284, 3034, 3051, 3061, 3121, 3133, 3168, 3177
Zero-point energy: 340 kJ/mol
Entropy at 298.15 K (vibrations below 60 cm^-1 counted as 60): 441.6 J/(mol K)
Rotational constants (GHz): 1.980, 0.809, 0.709

**FC(F)[C@H]1N[C@H]1C1CCC1, C7H11F2N**

Vibrational wavenumbers, cm⁻¹: 45, 68, 114, 138, 203, 252, 286, 383, 422, 551, 566, 600, 652, 753, 799, 871, 898, 917, 943, 946, 962, 993, 1002, 1045, 1090, 1100, 1127, 1143, 1164, 1190, 1215, 1251, 1260, 1261, 1266, 1271, 1279, 1294, 1349, 1386, 1387, 1446, 1484, 1493, 1517, 1521, 3055, 3060, 3065, 3071, 3117, 3124, 3124, 3138, 3149, 3164, 3538
Zero-point energy: 464 kJ/mol
Entropy at 298.15 K (vibrations below 60 cm^-1 counted as 60): 404.5 J/(mol K)
Rotational constants (GHz): 2.564, 0.786, 0.705